Geometry (computed, gas phase, Å, at the energy minimum):

37
C10H14N6O4S3
H 0.198 3.034 0.225
H 0.271 4.115 -1.195
C -0.746 -2.939 -0.223
C -1.653 -1.037 0.329
N -0.613 -1.131 -1.979
O -1.270 -3.043 1.002
H -1.520 -1.845 -3.482
C 2.354 1.210 -1.448
C -0.920 0.341 3.855
C -0.936 -1.692 -0.720
N -1.840 -1.818 1.364
H 2.810 -1.394 -2.103
H 0.869 -0.387 -3.169
N 1.113 0.868 3.105
C 1.823 -1.718 -1.779
O -2.429 2.506 1.164
S 2.346 2.939 -0.886
S -0.215 1.880 -1.837
H 1.862 -1.908 -0.707
C 0.783 -0.658 -2.116
H 1.587 -2.645 -2.298
H 0.880 0.020 4.938
H -0.304 -3.828 -0.635
H -1.674 -0.052 4.510
H 3.078 0.666 -0.843
C 0.541 3.139 -0.801
O -3.484 0.597 2.356
S -2.405 1.163 1.629
H 2.659 1.177 -2.494
C -0.987 0.907 2.611
N -2.099 0.274 0.283
H 0.781 0.412 -0.228
O -0.776 -2.167 -2.966
H -1.710 0.845 -0.474
N 0.398 0.348 4.120
C 0.962 0.610 -1.289
N 0.267 1.210 2.181
SMILES: C[C@H]([C@H]1CSCS1)N(O)c1conc1NS(=O)(=O)c1c[nH]nn1

18
C6H7N3O2
H -2.285 -0.194 1.690
H -1.130 2.638 2.000
C -1.826 1.817 2.105
H -2.731 1.993 2.667
C 1.356 -1.205 -1.074
C -1.583 0.622 1.577
N 2.113 -1.924 -2.062
C 0.117 -0.796 -1.386
H 0.149 -0.571 1.262
N 1.343 2.276 0.657
H -1.508 0.338 -0.966
C 0.605 1.387 0.717
O 1.619 -2.134 -3.165
H -0.253 -0.995 -2.381
C -0.358 0.268 0.777
O 3.233 -2.287 -1.722
N -0.754 -0.175 -0.542
H 1.893 -1.059 -0.154
SMILES: C=C[C@H](C#N)N/C=C/[N+](=O)[O-]

18
C6H7N3O2
N -0.684 -0.383 0.202
C -0.864 1.718 -0.991
H 1.524 -0.406 2.778
O -1.544 -1.317 2.533
H -1.757 -0.087 -1.514
H 0.362 -1.268 -2.151
C 0.302 -0.195 -2.026
O -0.174 -1.370 4.218
C 0.597 -0.550 2.255
C -0.805 0.246 -1.101
N -0.872 2.869 -0.889
N -0.434 -1.113 3.051
C 1.151 0.620 -2.644
H 1.914 0.222 -3.297
C 0.422 -0.217 0.956
H -1.512 -0.678 0.699
H 1.272 0.216 0.444
H 1.101 1.693 -2.523
SMILES: C=C[C@H](C#N)N/C=C\[N+](=O)[O-]

27
C9H16FP
C -0.107 -1.736 -2.185
C -1.550 -0.354 -0.681
C 1.047 -1.318 -1.282
P 0.222 1.569 0.253
H -2.088 2.244 0.796
C -0.479 -0.170 0.355
H -1.730 2.431 -0.936
C 0.594 -1.257 0.176
H -2.223 -1.149 -2.490
H -2.510 0.107 -0.486
H 1.879 -2.017 -1.391
C 0.516 1.928 2.033
H 2.306 -0.144 0.892
H 0.133 -1.522 -3.228
H -0.929 -0.268 1.347
H -0.256 -2.818 -2.127
F 1.404 -1.106 2.414
C -1.386 -1.050 -1.810
H -0.365 1.707 2.637
H -1.085 3.589 0.228
C 1.793 -1.089 1.077
H 0.757 2.986 2.134
H 1.352 1.349 2.418
H 1.410 -0.331 -1.579
H 0.127 -2.214 0.431
H 2.499 -1.908 0.935
C -1.328 2.539 0.070
SMILES: CP(C)[C@H]1C=CCC[C@H]1CF